Distorted molecules, calculated positions (Å) and forces (kJ/mol/Å, ±0.9). Atoms in the order of the SMILES, hydrogens last

C#CCC#CCC#CC

Energy above the relaxed shape: 56.0 kJ/mol

atom x y z Fx Fy Fz
C1 4.025 -1.874 -1.441 -399.0 176.1 602.8
C2 3.358 -1.572 -0.409 337.9 -163.7 -519.8
C3 2.557 -1.280 0.727 -140.7 128.8 125.9
C4 1.572 -0.166 0.473 264.3 -310.1 74.0
C5 0.752 0.657 0.296 -117.8 172.5 -46.8
C6 -0.174 1.722 0.022 -217.0 -71.7 91.7
C7 -1.584 1.211 0.004 203.3 79.6 16.0
C8 -2.717 0.847 0.040 -266.8 -102.1 -15.1
C9 -4.138 0.334 0.019 125.7 248.8 -189.1
H10 4.635 -2.108 -2.209 139.4 -53.7 -188.8
H11 2.022 -2.160 1.086 -12.6 -7.6 -24.9
H12 3.177 -0.996 1.583 10.2 10.2 -16.8
H13 -0.017 2.157 -0.919 57.3 67.0 -119.3
H14 -0.132 2.485 0.788 21.2 26.3 11.3
H15 -4.554 0.453 -1.023 44.3 -20.7 104.4
H16 -4.150 -0.665 0.287 -19.5 -180.0 58.7
H17 -4.734 0.950 0.668 -30.0 0.4 35.8

CCC(=O)/C=C/[C@H](O)Cl

Energy above the relaxed shape: 114.6 kJ/mol

atom x y z Fx Fy Fz
C1 1.186 -1.950 2.370 148.2 90.7 318.4
C2 0.649 -1.607 1.024 276.4 -82.8 -46.6
C3 0.252 -0.232 0.864 -52.1 525.2 211.7
O4 0.321 0.619 1.820 -6.5 -251.7 -249.3
C5 -0.298 0.243 -0.450 34.4 -189.5 16.9
C6 -0.625 1.480 -0.773 180.3 -19.3 490.5
C7 -1.140 1.875 -1.983 118.6 102.3 -285.4
O8 -1.138 0.852 -2.863 -184.7 99.9 -387.3
Cl9 0.043 3.232 -2.585 -23.7 -14.1 -5.0
H10 1.528 -3.010 2.508 -57.2 89.7 -37.3
H11 2.090 -1.296 2.676 -115.8 -96.1 -86.6
H12 0.486 -1.661 3.232 55.9 -69.0 -138.9
H13 -0.172 -2.197 0.837 -201.2 -140.3 -67.5
H14 1.400 -1.891 0.222 -76.3 43.2 66.5
H15 -0.432 -0.531 -1.177 -8.4 -35.5 -35.7
H16 -0.403 2.207 0.014 -39.3 10.6 -40.2
H17 -2.011 2.428 -1.927 -182.4 91.3 3.1
H18 -1.547 1.254 -3.752 133.9 -154.5 272.9

Nc1ccc(-c2cc([SiH3])[nH]n2)cc1

Energy above the relaxed shape: 693.2 kJ/mol

atom x y z Fx Fy Fz
N1 -2.133 -0.732 4.134 -413.0 -494.2 562.9
C2 -1.605 -0.605 2.896 155.9 -696.9 255.7
C3 -0.676 -1.564 2.332 -440.9 59.3 772.0
C4 -0.202 -1.053 1.254 824.3 -911.7 -46.3
C5 -0.417 -0.028 0.622 -460.7 1129.7 -683.4
C6 0.248 0.244 -0.730 -109.3 202.1 128.6
C7 1.385 -0.305 -1.359 -326.9 233.0 84.0
C8 1.520 0.547 -2.429 612.8 -471.1 -245.2
Si9 2.781 0.146 -3.832 -78.9 454.0 -8.9
N10 0.637 1.455 -2.374 27.9 411.3 -683.4
N11 -0.157 1.378 -1.442 -381.6 -167.0 559.9
C12 -1.567 0.944 1.075 574.3 -1143.3 454.1
C13 -2.010 0.425 2.304 -522.0 1177.2 -615.4
H14 -2.254 -1.836 4.501 114.5 342.4 -135.1
H15 -3.195 -0.489 4.362 295.2 21.8 -144.5
H16 -0.432 -2.341 3.123 32.4 55.4 -196.9
H17 0.733 -1.611 0.897 -118.3 25.4 -2.4
H18 1.881 -1.033 -0.855 184.8 -203.9 28.8
H19 2.703 -1.069 -4.511 -33.6 -151.4 -53.0
H20 2.512 1.389 -4.891 19.7 -161.3 105.0
H21 4.166 0.442 -3.439 4.9 -29.8 25.4
H22 0.461 2.069 -3.247 24.4 -101.1 227.5
H23 -1.620 1.646 0.472 -169.4 679.2 -455.8
H24 -2.879 1.240 2.596 183.7 -259.1 66.5

CP(C)/C=C/C=C/C=C/c1ccc([N+](=O)[O-])cc1

Energy above the relaxed shape: 53.4 kJ/mol

atom x y z Fx Fy Fz
C1 -0.330 3.901 -5.308 84.4 -71.9 -2.0
P2 1.256 3.329 -4.478 -96.8 86.6 92.4
C3 1.994 2.432 -5.837 39.5 -85.2 -8.6
C4 0.563 1.958 -3.479 3.0 72.1 -241.1
C5 0.812 1.874 -2.203 -16.1 -78.9 305.3
C6 0.286 0.824 -1.327 26.2 54.3 -124.7
C7 0.499 0.688 -0.026 167.4 177.8 181.3
C8 -0.008 -0.362 0.813 45.6 42.0 44.9
C9 0.246 -0.426 2.148 -37.6 -6.6 -79.5
C10 -0.266 -1.437 3.052 -73.7 -108.7 -131.7
C11 -1.080 -2.525 2.597 93.3 44.8 431.3
C12 -1.524 -3.441 3.563 -20.8 -33.9 -82.9
C13 -1.156 -3.332 4.901 1.6 16.9 -4.1
N14 -1.678 -4.324 5.865 71.3 78.8 -20.6
O15 -2.403 -5.205 5.454 -26.3 -30.1 -2.2
O16 -1.313 -4.168 7.020 -19.1 -27.2 24.1
C17 -0.343 -2.299 5.350 -46.8 -0.7 -124.8
C18 0.064 -1.370 4.382 102.9 62.8 193.1
H19 -1.011 4.325 -4.597 -19.5 25.3 43.7
H20 -0.813 3.031 -5.764 1.9 24.8 -20.3
H21 -0.063 4.660 -6.042 -13.4 -11.1 -13.2
H22 2.275 3.108 -6.627 9.0 24.5 -28.0
H23 1.309 1.684 -6.219 -7.6 -19.9 -25.6
H24 2.896 1.927 -5.471 -16.4 10.7 -14.6
H25 -0.071 1.231 -3.978 -1.9 -18.2 3.8
H26 1.373 2.598 -1.646 49.7 56.1 -23.1
H27 -0.287 0.106 -1.835 -86.5 -104.7 -50.4
H28 1.162 1.482 0.477 -100.0 -117.4 -63.0
H29 -0.585 -1.088 0.277 -34.5 -46.7 13.9
H30 0.855 0.332 2.617 10.4 22.0 -11.8
H31 -1.414 -2.611 1.646 -70.9 -21.0 -268.1
H32 -2.160 -4.290 3.285 25.9 45.3 7.2
H33 -0.077 -2.202 6.376 14.0 0.1 44.5
H34 0.718 -0.543 4.743 -58.1 -62.9 -45.2

C#CCCOCOCCC#C

Energy above the relaxed shape: 274.0 kJ/mol

atom x y z Fx Fy Fz
C1 2.575 2.139 2.573 520.8 148.6 1077.1
C2 2.070 1.965 1.589 -463.9 -237.7 -905.6
C3 1.352 1.569 0.384 249.2 58.4 -120.5
C4 1.383 0.053 0.117 278.4 264.7 -420.3
O5 0.811 -0.032 -1.308 25.8 -237.0 221.3
C6 0.552 -1.475 -1.570 -342.4 370.1 407.1
O7 -0.492 -1.986 -0.679 72.7 38.7 -127.5
C8 -1.865 -1.650 -1.044 399.9 85.4 -304.4
C9 -2.114 -0.193 -0.739 -484.3 -202.6 154.6
C10 -2.017 0.073 0.726 2.4 -63.5 -460.6
C11 -1.821 0.525 1.793 81.2 141.7 726.6
H12 2.984 2.159 3.586 -27.8 27.2 -113.4
H13 1.935 2.062 -0.486 -138.2 -59.4 106.1
H14 0.387 1.987 0.532 -107.1 0.8 -63.3
H15 2.492 -0.276 -0.009 -181.9 36.3 51.7
H16 0.894 -0.445 0.856 -165.1 -179.2 146.4
H17 0.255 -1.479 -2.534 -66.2 -49.1 -306.1
H18 1.321 -2.014 -1.234 323.1 -198.5 41.3
H19 -2.353 -2.330 -0.461 -197.1 -138.5 120.7
H20 -1.918 -1.894 -2.190 -52.3 53.0 193.2
H21 -1.557 0.437 -1.354 69.1 111.3 -68.6
H22 -3.305 -0.176 -0.962 242.4 72.4 14.7
H23 -1.688 0.721 2.978 -38.8 -43.0 -370.5

Clc1ccc([C@@H]2C=C[C@H](Cl)C=C2)cc1

Energy above the relaxed shape: 140.5 kJ/mol

atom x y z Fx Fy Fz
Cl1 -4.249 -2.754 0.818 -23.0 -15.6 22.2
C2 -2.927 -1.664 0.811 181.7 29.9 -256.4
C3 -1.901 -1.862 -0.252 -35.6 127.0 291.0
C4 -0.785 -0.989 -0.292 -343.8 -122.5 223.9
C5 -0.720 0.062 0.694 234.8 -116.8 -471.6
C6 0.462 0.999 0.484 -92.9 -46.8 66.2
C7 0.490 1.629 -0.847 183.3 -33.9 -262.3
C8 1.560 1.440 -1.735 -325.1 145.8 211.5
C9 2.753 0.662 -1.370 -333.0 -197.7 -65.6
Cl10 2.637 -0.810 -2.516 31.3 -18.4 -35.5
C11 2.704 0.043 -0.050 -89.4 98.9 236.3
C12 1.659 0.236 0.840 332.4 -44.2 -148.2
C13 -1.729 0.244 1.507 -242.1 154.3 271.0
C14 -2.869 -0.547 1.613 155.2 -198.1 -198.1
H15 -1.957 -2.796 -0.765 3.7 -14.7 -68.4
H16 -0.066 -1.296 -0.968 170.3 22.8 -112.3
H17 0.314 1.798 1.156 -2.2 98.1 125.1
H18 -0.383 2.244 -1.160 73.5 -59.4 25.0
H19 1.413 1.923 -2.693 63.0 -18.6 -9.4
H20 3.611 1.096 -1.689 262.0 117.7 -45.2
H21 3.620 -0.454 0.250 -24.9 -21.4 12.7
H22 1.801 -0.165 1.840 -40.5 -0.4 -15.7
H23 -1.746 1.101 2.155 31.4 36.9 24.7
H24 -3.612 -0.431 2.298 -170.2 77.1 179.0